# Conformers (computed, isolated molecules, atoms numbered as in the SMILES, hydrogens last, ±0.1 kcal/mol)

## OCCOc1cscc1CO

conformer,shape,ΔE (kcal/mol)
1,H12-O1-C2-C3 57°; O1-C2-C3-O4 -63°; C2-C3-O4-C5 140°; C3-O4-C5-C6 36°; C8-C9-C10-O11 -113°; hydrogen bond O1-H···O11 2.08 Å,0.00
2,H12-O1-C2-C3 56°; O1-C2-C3-O4 -64°; C2-C3-O4-C5 175°; C3-O4-C5-C6 2°; C8-C9-C10-O11 120°,0.62
3,H12-O1-C2-C3 57°; O1-C2-C3-O4 -64°; C2-C3-O4-C5 177°; C3-O4-C5-C6 -1°; C8-C9-C10-O11 106°,1.66
4,H12-O1-C2-C3 -54°; O1-C2-C3-O4 63°; C2-C3-O4-C5 -177°; C3-O4-C5-C6 0°; C8-C9-C10-O11 -3°,1.69
5,H12-O1-C2-C3 -174°; O1-C2-C3-O4 71°; C2-C3-O4-C5 -179°; C3-O4-C5-C6 -4°; C8-C9-C10-O11 -122°,2.46

## CC(=O)N[C@@H]1CCC(=O)[C@@H](C(N)=O)C1

conformer,shape,ΔE (kcal/mol)
1,C1-C2-N4-C5 -180°; C2-N4-C5-C6 -164°; C8-C10-C11-N12 150°; C10-C11-N12-H25 -24°; hydrogen bond N12-H···O3 2.22 Å,0.00
2,C1-C2-N4-C5 -175°; C2-N4-C5-C6 -75°; C8-C10-C11-N12 -48°; C10-C11-N12-H25 0°,0.09
3,C1-C2-N4-C5 174°; C2-N4-C5-C6 60°; C8-C10-C11-N12 -54°; C10-C11-N12-H25 173°; hydrogen bond N12-H···O9 2.09 Å,0.42
4,C1-C2-N4-C5 -174°; C2-N4-C5-C6 -74°; C8-C10-C11-N12 -51°; C10-C11-N12-H25 175°; hydrogen bond N12-H···O9 2.15 Å,2.13
5,C1-C2-N4-C5 -177°; C2-N4-C5-C6 -161°; C8-C10-C11-N12 -66°; C10-C11-N12-H25 174°,2.22

## CC(=O)[C@@H]1CN(/C=N/O)c2[nH]nnc2[C@@H]1NN

conformer,shape,ΔE (kcal/mol)
1,C1-C2-C4-C5 178°; C5-N6-C7-N8 -163°; C7-N8-O9-H25 -179°; C14-C15-N16-N17 76°; C15-N16-N17-H29 -71°; hydrogen bond N11-H···N8 2.21 Å,0.00
2,C1-C2-C4-C5 -177°; C5-N6-C7-N8 -167°; C7-N8-O9-H25 -178°; C14-C15-N16-N17 65°; C15-N16-N17-H29 31°; hydrogen bond N11-H···N8 2.22 Å,0.91
3,C1-C2-C4-C5 28°; C5-N6-C7-N8 -164°; C7-N8-O9-H25 -179°; C14-C15-N16-N17 -47°; C15-N16-N17-H29 -165°; hydrogen bond N11-H···N8 2.21 Å,1.33
4,C1-C2-C4-C5 -172°; C5-N6-C7-N8 179°; C7-N8-O9-H25 -178°; C14-C15-N16-N17 164°; C15-N16-N17-H29 157°; hydrogen bond N11-H···N8 2.24 Å,2.12
5,C1-C2-C4-C5 16°; C5-N6-C7-N8 -166°; C7-N8-O9-H25 -178°; C14-C15-N16-N17 57°; C15-N16-N17-H29 31°; hydrogen bond N11-H···N8 2.22 Å,2.82

## CC(=O)[C@@H]1CN(/C=N\O)c2[nH]nnc2[C@H]1NN

conformer,shape,ΔE (kcal/mol)
1,C1-C2-C4-C5 -153°; C5-N6-C7-N8 169°; C7-N8-O9-H25 -173°; C14-C15-N16-N17 52°; C15-N16-N17-H29 -82°; hydrogen bond N11-H···O9 1.98 Å,0.00
2,C1-C2-C4-C5 -114°; C5-N6-C7-N8 169°; C7-N8-O9-H25 -173°; C14-C15-N16-N17 -171°; C15-N16-N17-H29 -164°; hydrogen bond N11-H···O9 2.00 Å,1.40
3,C1-C2-C4-C5 -140°; C5-N6-C7-N8 168°; C7-N8-O9-H25 -173°; C14-C15-N16-N17 -65°; C15-N16-N17-H29 36°; hydrogen bond N11-H···O9 2.00 Å; hydrogen bond N17-H···N13 2.25 Å,1.44
4,C1-C2-C4-C5 -154°; C5-N6-C7-N8 169°; C7-N8-O9-H25 -173°; C14-C15-N16-N17 -77°; C15-N16-N17-H29 -165°; hydrogen bond N11-H···O9 1.99 Å,1.99
5,C1-C2-C4-C5 -130°; C5-N6-C7-N8 -42°; C7-N8-O9-H25 -177°; C14-C15-N16-N17 50°; C15-N16-N17-H29 161°,2.47

## C#CCC(=O)c1cccc(SC)c1

conformer,shape,ΔE (kcal/mol)
1,C2-C3-C4-O5 -113°; C3-C4-C6-C7 0°; C9-C10-S11-C12 180°,0.00
2,C2-C3-C4-O5 114°; C3-C4-C6-C7 -2°; C9-C10-S11-C12 177°,0.01
3,C2-C3-C4-O5 -113°; C3-C4-C6-C7 179°; C9-C10-S11-C12 -1°,0.62
4,C2-C3-C4-O5 116°; C3-C4-C6-C7 179°; C9-C10-S11-C12 -123°,1.12

## COC[C@@H](O)/C=C\c1ccncc1

conformer,shape,ΔE (kcal/mol)
1,C1-O2-C3-C4 -177°; O2-C3-C4-O5 56°; C3-C4-O5-H20 -43°; C3-C4-C6-C7 144°; C6-C7-C8-C9 37°; hydrogen bond O5-H···O2 2.19 Å,0.00
2,C1-O2-C3-C4 176°; O2-C3-C4-O5 -58°; C3-C4-O5-H20 49°; C3-C4-C6-C7 146°; C6-C7-C8-C9 37°; hydrogen bond O5-H···O2 2.26 Å,0.19
3,C1-O2-C3-C4 76°; O2-C3-C4-O5 51°; C3-C4-O5-H20 -34°; C3-C4-C6-C7 142°; C6-C7-C8-C9 -144°; hydrogen bond O5-H···O2 2.19 Å,0.87
4,C1-O2-C3-C4 -179°; O2-C3-C4-O5 175°; C3-C4-O5-H20 176°; C3-C4-C6-C7 117°; C6-C7-C8-C9 -42°,1.08